# Isomers, calculated (isolated molecules, 298.15 K)

## C12H16O3 (±0.7 kcal/mol)

isomer: ΔH relative to the lowest isomer listed (kcal/mol)
COc1ccc(C[C@@H](C=O)CCO)cc1: 34.9
COCC[C@@H](C=O)c1ccc(OC)cc1: 43.6
Cc1ccc(C[C@@H](CCO)C(=O)O)cc1: 0.0
COC[C@@H](CC=O)c1ccc(OC)cc1: 44.9
CC(C)C[C@@H](Oc1ccccc1)C(=O)O: 8.1
COCC[C@@H](Cc1ccccc1)C(=O)O: 12.8
COc1ccc([C@@H](C=O)CCCO)cc1: 34.3
COc1ccc(C[C@@H](CC=O)OC)cc1: 43.1
COCC[C@@H](C(=O)O)c1ccc(C)cc1: 10.0
Cc1ccc([C@@H](CCCO)C(=O)O)cc1: 2.1
COc1ccc([C@@H](CC=O)CCO)cc1: 34.3
O=CC[C@@H](CCO)COc1ccccc1: 32.6

## C17H24O3S (±0.3 kcal/mol)

CC(C)(C)c1cc(C#C[C@@H]2CC[C@@H](CS(C)(=O)=O)C2)co1: 0.0
CC(C)(C)c1cc(C#C[C@@H]2CC[C@H](CS(C)(=O)=O)C2)co1: 0.0